# Bond strengths, computed (gas phase, 298.15 K, some bonds left out, from a machine-learned potential, ±2 kJ/mol)

## NCC(Br)CF

{"bond": "C-N", "radicals_formed": "[NH2] + [CH2]C(Br)CF", "bond_dissociation_enthalpy_kj_per_mol": 356}
{"bond": "C-C", "radicals_formed": "[CH2]N + FC[CH]Br", "bond_dissociation_enthalpy_kj_per_mol": 352}
{"bond": "C-Br", "radicals_formed": "NC[CH]CF + [Br]", "bond_dissociation_enthalpy_kj_per_mol": 302}
{"bond": "C-C", "radicals_formed": "NC[CH]Br + [CH2]F", "bond_dissociation_enthalpy_kj_per_mol": 382}
{"bond": "C-F", "radicals_formed": "[CH2]C(Br)CN + [F]", "bond_dissociation_enthalpy_kj_per_mol": 460}
{"bond": "N-H", "radicals_formed": "[NH]CC(Br)CF + [H]", "bond_dissociation_enthalpy_kj_per_mol": 424}
{"bond": "C-H", "radicals_formed": "N[CH]C(Br)CF + [H]", "bond_dissociation_enthalpy_kj_per_mol": 363}
{"bond": "C-H", "radicals_formed": "NC[C](Br)CF + [H]", "bond_dissociation_enthalpy_kj_per_mol": 416}
{"bond": "C-H", "radicals_formed": "NCC(Br)[CH]F + [H]", "bond_dissociation_enthalpy_kj_per_mol": 407}

## NCC(CB(O)O)Cc1ccccc1

{"bond": "C-N", "radicals_formed": "[NH2] + [CH2]C(CB(O)O)Cc1ccccc1", "bond_dissociation_enthalpy_kj_per_mol": 374}
{"bond": "C-C", "radicals_formed": "[CH2]N + OB(O)C[CH]Cc1ccccc1", "bond_dissociation_enthalpy_kj_per_mol": 346}
{"bond": "C-C", "radicals_formed": "NC[CH]Cc1ccccc1 + [CH2]B(O)O", "bond_dissociation_enthalpy_kj_per_mol": 370}
{"bond": "C-B", "radicals_formed": "[CH2]C(CN)Cc1ccccc1 + O[B]O", "bond_dissociation_enthalpy_kj_per_mol": 445}
{"bond": "C-C", "radicals_formed": "NC[CH]CB(O)O + [CH2]c1ccccc1", "bond_dissociation_enthalpy_kj_per_mol": 309}
{"bond": "C-C", "radicals_formed": "[CH2]C(CN)CB(O)O + [c]1ccccc1", "bond_dissociation_enthalpy_kj_per_mol": 433}
{"bond": "N-H", "radicals_formed": "[NH]CC(CB(O)O)Cc1ccccc1 + [H]", "bond_dissociation_enthalpy_kj_per_mol": 418}
{"bond": "C-H", "radicals_formed": "N[CH]C(CB(O)O)Cc1ccccc1 + [H]", "bond_dissociation_enthalpy_kj_per_mol": 392}
{"bond": "C-H", "radicals_formed": "NC[C](CB(O)O)Cc1ccccc1 + [H]", "bond_dissociation_enthalpy_kj_per_mol": 393}
{"bond": "C-H", "radicals_formed": "NCC([CH]B(O)O)Cc1ccccc1 + [H]", "bond_dissociation_enthalpy_kj_per_mol": 397}
{"bond": "O-H", "radicals_formed": "NCC(CB([O])O)Cc1ccccc1 + [H]", "bond_dissociation_enthalpy_kj_per_mol": 486}
{"bond": "C-H", "radicals_formed": "NCC([CH]c1ccccc1)CB(O)O + [H]", "bond_dissociation_enthalpy_kj_per_mol": 370}
{"bond": "C-H", "radicals_formed": "NCC(CB(O)O)Cc1[c]cccc1 + [H]", "bond_dissociation_enthalpy_kj_per_mol": 471}
{"bond": "C-H", "radicals_formed": "NCC(CB(O)O)Cc1c[c]ccc1 + [H]", "bond_dissociation_enthalpy_kj_per_mol": 472}
{"bond": "C-H", "radicals_formed": "NCC(CB(O)O)Cc1cc[c]cc1 + [H]", "bond_dissociation_enthalpy_kj_per_mol": 472}

## NCC(CB(O)O)c1ccncc1

{"bond": "C-N", "radicals_formed": "[NH2] + [CH2]C(CB(O)O)c1ccncc1", "bond_dissociation_enthalpy_kj_per_mol": 368}
{"bond": "C-C", "radicals_formed": "[CH2]N + OB(O)C[CH]c1ccncc1", "bond_dissociation_enthalpy_kj_per_mol": 292}
{"bond": "C-C", "radicals_formed": "NC[CH]c1ccncc1 + [CH2]B(O)O", "bond_dissociation_enthalpy_kj_per_mol": 314}
{"bond": "C-B", "radicals_formed": "[CH2]C(CN)c1ccncc1 + O[B]O", "bond_dissociation_enthalpy_kj_per_mol": 436}
{"bond": "B-O", "radicals_formed": "NCC(C[B]O)c1ccncc1 + [OH]", "bond_dissociation_enthalpy_kj_per_mol": 634}
{"bond": "C-C", "radicals_formed": "NC[CH]CB(O)O + [c]1ccncc1", "bond_dissociation_enthalpy_kj_per_mol": 404}
{"bond": "N-H", "radicals_formed": "[NH]CC(CB(O)O)c1ccncc1 + [H]", "bond_dissociation_enthalpy_kj_per_mol": 422}
{"bond": "C-H", "radicals_formed": "N[CH]C(CB(O)O)c1ccncc1 + [H]", "bond_dissociation_enthalpy_kj_per_mol": 388}
{"bond": "C-H", "radicals_formed": "NC[C](CB(O)O)c1ccncc1 + [H]", "bond_dissociation_enthalpy_kj_per_mol": 365}
{"bond": "C-H", "radicals_formed": "NCC([CH]B(O)O)c1ccncc1 + [H]", "bond_dissociation_enthalpy_kj_per_mol": 401}
{"bond": "O-H", "radicals_formed": "NCC(CB([O])O)c1ccncc1 + [H]", "bond_dissociation_enthalpy_kj_per_mol": 475}
{"bond": "C-H", "radicals_formed": "NCC(CB(O)O)c1[c]cncc1 + [H]", "bond_dissociation_enthalpy_kj_per_mol": 473}
{"bond": "C-H", "radicals_formed": "NCC(CB(O)O)c1c[c]ncc1 + [H]", "bond_dissociation_enthalpy_kj_per_mol": 448}

## NCC(CC1CC1)C1CC1

{"bond": "C-N", "radicals_formed": "[NH2] + [CH2]C(CC1CC1)C1CC1", "bond_dissociation_enthalpy_kj_per_mol": 358}
{"bond": "C-C", "radicals_formed": "[CH2]N + [CH](CC1CC1)C1CC1", "bond_dissociation_enthalpy_kj_per_mol": 332}
{"bond": "C-C", "radicals_formed": "NC[CH]C1CC1 + [CH2]C1CC1", "bond_dissociation_enthalpy_kj_per_mol": 350}
{"bond": "C-C", "radicals_formed": "[CH2]C(CN)C1CC1 + [CH]1CC1", "bond_dissociation_enthalpy_kj_per_mol": 410}
{"bond": "C-C", "radicals_formed": "NC[CH]CC1CC1 + [CH]1CC1", "bond_dissociation_enthalpy_kj_per_mol": 410}
{"bond": "N-H", "radicals_formed": "[NH]CC(CC1CC1)C1CC1 + [H]", "bond_dissociation_enthalpy_kj_per_mol": 413}
{"bond": "C-H", "radicals_formed": "N[CH]C(CC1CC1)C1CC1 + [H]", "bond_dissociation_enthalpy_kj_per_mol": 386}
{"bond": "C-H", "radicals_formed": "NC[C](CC1CC1)C1CC1 + [H]", "bond_dissociation_enthalpy_kj_per_mol": 403}
{"bond": "C-H", "radicals_formed": "NCC([CH]C1CC1)C1CC1 + [H]", "bond_dissociation_enthalpy_kj_per_mol": 405}
{"bond": "C-H", "radicals_formed": "NCC(C[C]1CC1)C1CC1 + [H]", "bond_dissociation_enthalpy_kj_per_mol": 441}
{"bond": "C-H", "radicals_formed": "NCC(CC1[CH]C1)C1CC1 + [H]", "bond_dissociation_enthalpy_kj_per_mol": 454}
{"bond": "C-H", "radicals_formed": "NCC(CC1CC1)[C]1CC1 + [H]", "bond_dissociation_enthalpy_kj_per_mol": 444}
{"bond": "C-H", "radicals_formed": "NCC(CC1CC1)C1[CH]C1 + [H]", "bond_dissociation_enthalpy_kj_per_mol": 455}